# Calculated bond strengths (isolated molecules, 298.15 K, ±0.02 eV)

## FC1CCCCS1

| bond | radicals formed | bond dissociation enthalpy (eV) |
| --- | --- | --- |
| C-F | [F] + [CH]1CCCCS1 | 4.681 |
| C-H | FC1C[CH]CCS1 + [H] | 4.323 |
| C-H | FC1[CH]CCCS1 + [H] | 4.305 |
| C-H | FC1CC[CH]CS1 + [H] | 4.269 |
| C-H | F[C]1CCCCS1 + [H] | 4.169 |
| C-H | FC1CCC[CH]S1 + [H] | 4.091 |

## C#CCC(=O)SCS(C)(=O)=O

| bond | radicals formed | bond dissociation enthalpy (eV) |
| --- | --- | --- |
| C-H | [C]#CCC(=O)SCS(C)(=O)=O + [H] | 5.815 |
| C-C | [C]#C + [CH2]C(=O)SCS(C)(=O)=O | 5.086 |
| C-H | C#CCC(=O)SCS([CH2])(=O)=O + [H] | 4.548 |
| C-H | C#CCC(=O)S[CH]S(C)(=O)=O + [H] | 4.131 |
| C-H | C#C[CH]C(=O)SCS(C)(=O)=O + [H] | 3.674 |
| C-S | C#CCC(=O)[S] + [CH2]S(C)(=O)=O | 3.355 |
| C-S | C#CC[C]=O + CS(=O)(=O)C[S] | 3.319 |
| C-S | C#CCC(=O)SC[S](=O)=O + [CH3] | 3.140 |
| C-C | C#C[CH2] + CS(=O)(=O)CS[C]=O | 3.082 |
| C-S | C#CCC(=O)S[CH2] + C[S](=O)=O | 2.822 |

## CS(=O)(=O)C1CC(F)C(=O)O1

| bond | radicals formed | bond dissociation enthalpy (eV) |
| --- | --- | --- |
| C-H | [CH2]S(=O)(=O)C1CC(F)C(=O)O1 + [H] | 4.553 |
| C-F | CS(=O)(=O)C1C[CH]C(=O)O1 + [F] | 4.478 |
| C-H | CS(=O)(=O)C1[CH]C(F)C(=O)O1 + [H] | 4.370 |
| C-H | CS(=O)(=O)[C]1CC(F)C(=O)O1 + [H] | 4.337 |
| C-H | CS(=O)(=O)C1C[C](F)C(=O)O1 + [H] | 4.089 |
| C-S | [CH3] + O=C1OC([S](=O)=O)CC1F | 3.200 |
| C-S | C[S](=O)=O + O=C1O[CH]CC1F | 2.985 |

## C=CC(OC(C)=N)C(C)C

| bond | radicals formed | bond dissociation enthalpy (eV) |
| --- | --- | --- |
| C-H | [CH]=CC(OC(C)=N)C(C)C + [H] | 4.809 |
| C-H | C=[C]C(OC(C)=N)C(C)C + [H] | 4.727 |
| C-H | [CH2]C(C)C(C=C)OC(C)=N + [H] | 4.422 |
| C-C | [CH]=C + CC(=N)O[CH]C(C)C | 4.267 |
| N-H | C=CC(OC(C)=[N])C(C)C + [H] | 4.249 |
| C-O | C=CC([O])C(C)C + C[C]=N | 4.240 |
| C-H | C=CC(OC(C)=N)[C](C)C + [H] | 4.192 |
| C-H | [CH2]C(=N)OC(C=C)C(C)C + [H] | 4.155 |
| C-C | C=CC(O[C]=N)C(C)C + [CH3] | 4.068 |
| C-C | C=CC([CH]C)OC(C)=N + [CH3] | 3.836 |
| C-H | C=C[C](OC(C)=N)C(C)C + [H] | 3.672 |
| C-C | C=C[CH]OC(C)=N + C[CH]C | 3.123 |
| C-O | C=C[CH]C(C)C + CC(=N)[O] | 2.870 |

## CSCOc1cccc(CO)c1

| bond | radicals formed | bond dissociation enthalpy (eV) |
| --- | --- | --- |
| C-H | CSCOc1cc[c]c(CO)c1 + [H] | 4.927 |
| C-H | CSCOc1[c]ccc(CO)c1 + [H] | 4.886 |
| C-H | CSCOc1c[c]cc(CO)c1 + [H] | 4.884 |
| C-H | CSCOc1[c]c(CO)ccc1 + [H] | 4.867 |
| O-H | CSCOc1cccc(C[O])c1 + [H] | 4.559 |
| C-O | CSC[O] + OCc1c[c]ccc1 | 4.332 |
| C-C | CSCOc1c[c]ccc1 + [CH2]O | 4.310 |
| C-H | [CH2]SCOc1cccc(CO)c1 + [H] | 4.121 |
| C-H | CS[CH]Oc1cccc(CO)c1 + [H] | 4.056 |
| C-H | CSCOc1cccc([CH]O)c1 + [H] | 3.632 |
| C-O | [CH2]c1cccc(OCSC)c1 + [OH] | 3.539 |
| C-S | [CH3] + OCc1cccc(OC[S])c1 | 3.218 |
| C-S | C[S] + [CH2]Oc1cccc(CO)c1 | 3.095 |
| C-O | [CH2]SC + [O]c1cccc(CO)c1 | 2.580 |

## CC(C)(CO)C1CC1

| bond | radicals formed | bond dissociation enthalpy (eV) |
| --- | --- | --- |
| C-H | CC(C)(CO)C1[CH]C1 + [H] | 4.700 |
| C-H | CC(C)(CO)[C]1CC1 + [H] | 4.571 |
| O-H | CC(C)(C[O])C1CC1 + [H] | 4.548 |
| C-H | [CH2]C(C)(CO)C1CC1 + [H] | 4.452 |
| C-C | C[C](C)CO + [CH]1CC1 | 4.166 |
| C-O | [CH2]C(C)(C)C1CC1 + [OH] | 4.160 |
| C-H | CC(C)([CH]O)C1CC1 + [H] | 4.142 |
| C-C | [CH3] + C[C](CO)C1CC1 | 3.728 |
| C-C | C[C](C)C1CC1 + [CH2]O | 3.588 |